Acidities, calculated (gas phase, 298.15 K, machine-learned potential, ±0.02 eV)

C1NSC2COC12

{"ion_formed": "C1[N-]SC2COC12", "atom": "N", "deprotonation_enthalpy_ev": 16.147}

C=Cc1cc(C(=O)O)ccn1

{"ion_formed": "C=Cc1cc(C(=O)[O-])ccn1", "atom": "O", "deprotonation_enthalpy_ev": 14.435}